Isomers, computed (isolated molecules, 298.15 K)

C10H7N3O2 (±0.03 eV)

isomer: relative enthalpy (eV)
O=C(Oc1cnncn1)c1ccccc1: 0.000
O=[N+]([O-])c1cnc(-c2ccccc2)nc1: 1.705
O=[N+]([O-])c1cccnc1-c1ccncc1: 2.051

C7H14FNO (±0.009 eV)

CN(/C=C/CCO)CCF: 0.000
CN(/C=C\CCO)CCF: 0.127

C8H10N2OS (±0.01 eV)

C[C@H](/C=N/O)c1ccnc(S)c1: 0.000
C[C@H](/C=N\O)c1ccnc(S)c1: 0.032

C14H18F3N3O2S (±0.014 eV)

FC(F)(F)Oc1nnc(CCO/C=C/[C@H]2C[C@@H]3CC[C@@H]3CN2)s1: 0.000
FC(F)(F)Oc1nnc(CCO/C=C/[C@H]2C[C@H]3CC[C@H]3CN2)s1: 0.049
FC(F)(F)Oc1nnc(CCO/C=C/[C@H]2C[C@H]3CC[C@@H]3CN2)s1: 0.180
FC(F)(F)Oc1nnc(CCO/C=C/[C@H]2C[C@@H]3CC[C@H]3CN2)s1: 0.286